Calculated enthalpies of isomers (gas phase, 298.15 K)

**C10H12N2O2 (±0.6 kcal/mol)**

| isomer | relative enthalpy (kcal/mol) |
| --- | --- |
| N[C@@H](C(=O)NCC=O)c1ccccc1 | 27.9 |
| CC(=O)NC(=O)NCc1ccccc1 | 0.0 |
| C=C(C)NC(=O)NOc1ccccc1 | 65.8 |
| CC(=O)CNC(=O)Nc1ccccc1 | 14.4 |
| N[C@@H](C=O)C(=O)NCc1ccccc1 | 26.2 |
| C=CNC(=O)Nc1ccc(OC)cc1 | 37.7 |
| C=C[C@@H](Nc1ccc(N)cc1)C(=O)O | 34.5 |
| C=CC[C@@H](Nc1ccncc1)C(=O)O | 35.2 |

**C2H3BrClN (±0.2 kcal/mol)**

| isomer | relative enthalpy (kcal/mol) |
| --- | --- |
| Cl/C=N\CBr | 6.6 |
| Cl[C@@H]1N[C@H]1Br | 21.4 |
| ClC/N=C\Br | 7.4 |
| Cl[C@@H]1C[N@@]1Br | 40.1 |
| N=C(Br)CCl | 0.0 |

**C8H14N2 (±0.2 kcal/mol)**

| isomer | relative enthalpy (kcal/mol) |
| --- | --- |
| C=C(C)/C=C\C=N\N(C)C | 4.2 |
| C=C(C)/C=C/C=N/N(C)C | 0.0 |
| C=C(C)/C=C/C=N\N(C)C | 4.2 |
| C=C(C)/C=C\C=N/N(C)C | 8.2 |

**C9H13Br (±0.5 kcal/mol)**

| isomer | relative enthalpy (kcal/mol) |
| --- | --- |
| Br[C@@H]1C[C@H]1/C=C/C1CCC1 | 24.3 |
| C#C[C@@H]1CC[C@@H](Br)[C@@H](C)C1 | 0.0 |